Bond strengths (calculated, isolated molecules, 298.15 K, machine-learned potential, ±0.5 kcal/mol)

**CC(C)(F)CC(N)=O**

{"bond": "C-F", "radicals_formed": "C[C](C)CC(N)=O + [F]", "bond_dissociation_enthalpy_kcal_per_mol": 117.2}
{"bond": "N-H", "radicals_formed": "CC(C)(F)CC([NH])=O + [H]", "bond_dissociation_enthalpy_kcal_per_mol": 113.7}
{"bond": "C-H", "radicals_formed": "[CH2]C(C)(F)CC(N)=O + [H]", "bond_dissociation_enthalpy_kcal_per_mol": 103.7}
{"bond": "C-N", "radicals_formed": "CC(C)(F)C[C]=O + [NH2]", "bond_dissociation_enthalpy_kcal_per_mol": 100.1}
{"bond": "C-H", "radicals_formed": "CC(C)(F)[CH]C(N)=O + [H]", "bond_dissociation_enthalpy_kcal_per_mol": 97.1}
{"bond": "C-C", "radicals_formed": "[CH3] + C[C](F)CC(N)=O", "bond_dissociation_enthalpy_kcal_per_mol": 91.4}
{"bond": "C-C", "radicals_formed": "[CH2]C(C)(C)F + N[C]=O", "bond_dissociation_enthalpy_kcal_per_mol": 89.4}
{"bond": "C-C", "radicals_formed": "C[C](C)F + [CH2]C(N)=O", "bond_dissociation_enthalpy_kcal_per_mol": 87.7}

**CC(C)(F)CC1CC1**

{"bond": "C-F", "radicals_formed": "C[C](C)CC1CC1 + [F]", "bond_dissociation_enthalpy_kcal_per_mol": 116.8}
{"bond": "C-H", "radicals_formed": "CC(C)(F)CC1[CH]C1 + [H]", "bond_dissociation_enthalpy_kcal_per_mol": 108.7}
{"bond": "C-H", "radicals_formed": "CC(C)(F)C[C]1CC1 + [H]", "bond_dissociation_enthalpy_kcal_per_mol": 105.9}
{"bond": "C-H", "radicals_formed": "[CH2]C(C)(F)CC1CC1 + [H]", "bond_dissociation_enthalpy_kcal_per_mol": 103.4}
{"bond": "C-C", "radicals_formed": "[CH2]C(C)(C)F + [CH]1CC1", "bond_dissociation_enthalpy_kcal_per_mol": 99.7}
{"bond": "C-H", "radicals_formed": "CC(C)(F)[CH]C1CC1 + [H]", "bond_dissociation_enthalpy_kcal_per_mol": 97.9}
{"bond": "C-C", "radicals_formed": "[CH3] + C[C](F)CC1CC1", "bond_dissociation_enthalpy_kcal_per_mol": 91.0}
{"bond": "C-C", "radicals_formed": "C[C](C)F + [CH2]C1CC1", "bond_dissociation_enthalpy_kcal_per_mol": 87.1}